# Computed bond dissociation enthalpies (gas phase, 298.15 K, machine-learned potential, ±1.9 kJ/mol)

## CC=C=COC(F)(F)F

{"bond": "C-C", "radicals_formed": "[CH3] + [CH]=C=COC(F)(F)F", "bond_dissociation_enthalpy_kj_per_mol": 332.0}
{"bond": "C-O", "radicals_formed": "CC=C=C[O] + F[C](F)F", "bond_dissociation_enthalpy_kj_per_mol": 332.5}
{"bond": "C-O", "radicals_formed": "[CH]=C=CC + [O]C(F)(F)F", "bond_dissociation_enthalpy_kj_per_mol": 350.8}
{"bond": "C-H", "radicals_formed": "C[C]=C=COC(F)(F)F + [H]", "bond_dissociation_enthalpy_kj_per_mol": 359.3}
{"bond": "C-H", "radicals_formed": "[CH2]C=C=COC(F)(F)F + [H]", "bond_dissociation_enthalpy_kj_per_mol": 370.7}
{"bond": "C-H", "radicals_formed": "CC=C=[C]OC(F)(F)F + [H]", "bond_dissociation_enthalpy_kj_per_mol": 419.3}
{"bond": "C-F", "radicals_formed": "CC=C=CO[C](F)F + [F]", "bond_dissociation_enthalpy_kj_per_mol": 532.3}

## CC=C=CP(C)C

{"bond": "C-P", "radicals_formed": "[CH]=C=CC + C[P]C", "bond_dissociation_enthalpy_kj_per_mol": 269.4}
{"bond": "C-P", "radicals_formed": "CC=C=C[P]C + [CH3]", "bond_dissociation_enthalpy_kj_per_mol": 291.5}
{"bond": "C-C", "radicals_formed": "[CH3] + [CH]=C=CP(C)C", "bond_dissociation_enthalpy_kj_per_mol": 326.9}
{"bond": "C-H", "radicals_formed": "CC=C=[C]P(C)C + [H]", "bond_dissociation_enthalpy_kj_per_mol": 355.5}
{"bond": "C-H", "radicals_formed": "C[C]=C=CP(C)C + [H]", "bond_dissociation_enthalpy_kj_per_mol": 359.0}
{"bond": "C-H", "radicals_formed": "[CH2]C=C=CP(C)C + [H]", "bond_dissociation_enthalpy_kj_per_mol": 369.9}
{"bond": "C-H", "radicals_formed": "[CH2]P(C)C=C=CC + [H]", "bond_dissociation_enthalpy_kj_per_mol": 409.1}